## Bonds broken and formed (computed, isolated molecules, 298.15 K, bond dissociation enthalpies in kcal/mol, ±0.5 kcal/mol)

CSCC#Cc1ccncc1 + methane (C) -> CCSC + (4-pyridyl)acetylene (C#Cc1ccncc1)
Broken: C-C in CSCC#Cc1ccncc1 116.3, C-H in methane (C) 104.7
Formed: C-C in CCSC 81.9, C-H in (4-pyridyl)acetylene (C#Cc1ccncc1) 132.9
ΔH = 221.0 - 214.8 = 6.2 kcal/mol

C[Si](C)(C)C#CCCl + ammonia (N) -> NCCl + trimethylsilylacetylene (C#C[Si](C)(C)C)
Broken: C-C in C[Si](C)(C)C#CCCl 118.1, N-H in ammonia (N) 107.2
Formed: C-N in NCCl 89.0, C-H in trimethylsilylacetylene (C#C[Si](C)(C)C) 130.9
ΔH = 225.3 - 219.9 = 5.4 kcal/mol

ClC#CCc1ccccc1 + hydrogen ([H][H]) -> benzene (c1ccccc1) + CC#CCl
Broken: C-C in ClC#CCc1ccccc1 90.2, H-H in hydrogen ([H][H]) 104.1
Formed: C-H in benzene (c1ccccc1) 112.6, C-H in CC#CCl 91.1
ΔH = 194.3 - 203.7 = -9.4 kcal/mol

ClCCC#Cc1ccc(Cl)cc1 + hydrogen fluoride (F) -> Fc1ccc(Cl)cc1 + C#CCCCl
Broken: C-C in ClCCC#Cc1ccc(Cl)cc1 140.4, F-H in hydrogen fluoride (F) 136.3
Formed: C-F in Fc1ccc(Cl)cc1 126.4, C-H in C#CCCCl 133.5
ΔH = 276.7 - 259.9 = 16.8 kcal/mol

Clc1ccc(CC#CC2CCC2)cc1 + chloromethane (CCl) -> methylcyclobutane (CC1CCC1) + ClC#CCc1ccc(Cl)cc1
Broken: C-C in Clc1ccc(CC#CC2CCC2)cc1 126.2, C-Cl in chloromethane (CCl) 83.6
Formed: C-C in methylcyclobutane (CC1CCC1) 90.5, C-Cl in ClC#CCc1ccc(Cl)cc1 109.4
ΔH = 209.8 - 199.9 = 9.9 kcal/mol